# Electron affinities of radicals (computed, isolated molecules, 298.15 K, machine-learned potential, ±2 kJ/mol)

radical: anion | electron affinity (kJ/mol)
- COC(=O)[CH]SCC#N: COC(=O)[CH-]SCC#N | 226
- COC(=O)CS[CH]C#N: COC(=O)CS[CH-]C#N | 206
- [NH]C(=O)C1CCCC1O: [NH-]C(=O)C1CCCC1O | 323
- NC(=O)[C]1CCCC1O: NC(=O)[C-]1CCCC1O | 164
- NC(=O)C1CCCC1[O]: NC(=O)C1CCCC1[O-] | 275